Calculated heats of reaction (gas phase, 298.15 K, ±3 kJ/mol)

reaction: reaction enthalpy (kJ/mol) | ΔG (kJ/mol)
CC(=O)NC1CCCC(C#N)O1 + water (O) = acetic acid (CC(=O)O) + N#CC1CCCC(N)O1: 0.9 | -2.6
CC(=O)NC1CCCC(C#N)O1 + chlorine (ClCl) = CC(=O)NC1CC(Cl)CC(C#N)O1 + hydrogen chloride (Cl): -123.1 | -120.7
CS(=O)(=O)CCc1cccc(F)c1 + chlorine (ClCl) = O=S(=O)(CCl)CCc1cccc(F)c1 + hydrogen chloride (Cl): -93.0 | -91.9
CS(=O)(=O)CCc1cccc(F)c1 + chlorine (ClCl) = CS(=O)(=O)CCc1cc(F)ccc1Cl + hydrogen chloride (Cl): -122.4 | -119.5
C=Cc1ccc(SC)nc1 + hydrogen chloride (Cl) = CSc1ccc(CCCl)cn1: -51.5 | -7.9
C=Cc1ccc(SC)nc1 + chlorine (ClCl) = C=Cc1cnc(SC)cc1Cl + hydrogen chloride (Cl): -118.4 | -115.9
CP(C)c1ccc(SC2CCC3CCCSC3N2)s1 + chlorine (ClCl) = CP(C)c1ccc(SC2CCC3C(Cl)CCSC3N2)s1 + hydrogen chloride (Cl): -108.3 | -105.9
CP(C)c1ccc(SC2CCC3CCCSC3N2)s1 + hydrogen peroxide (OO) = CP(C)c1ccc(SC2CCC3CCCS(=O)C3N2)s1 + water (O): -196.2 | -191.2
CC(=O)OOC(=O)CC=O + hydrogen peroxide (OO) = CC(=O)OOC(=O)CC(=O)O + water (O): -364.9 | -356.1
CC(=O)OOC(=O)CC=O + chlorine (ClCl) = CC(=O)OOC(=O)C(Cl)C=O + hydrogen chloride (Cl): -90.6 | -88.0
C=C(C)C(O)(O)COC + chlorine (ClCl) = C=C(C)C(O)(O)C(Cl)OC + hydrogen chloride (Cl): -130.3 | -126.8
C=C(C)C(O)(O)COC + chlorine (ClCl) = C=C(C)C(O)(O)COCCl + hydrogen chloride (Cl): -128.3 | -124.2